Calculated acidities (isolated molecules, 298.15 K, ±1.6 kJ/mol)

C[N+](C)([O-])CCc1ccc(N)cc1:

| ion formed | atom | deprotonation enthalpy (kJ/mol) |
| --- | --- | --- |
| C[N+](C)([O-])CCc1ccc([NH-])cc1 | N | 1505.1 |

C#C:

| ion formed | atom | deprotonation enthalpy (kJ/mol) |
| --- | --- | --- |
| [C-]#C | C | 1582.7 |

C#CB(O)O:

| ion formed | atom | deprotonation enthalpy (kJ/mol) |
| --- | --- | --- |
| C#CB([O-])O | O | 1473.9 |
| [C-]#CB(O)O | C | 1533.9 |

C#CBr:

| ion formed | atom | deprotonation enthalpy (kJ/mol) |
| --- | --- | --- |
| [C-]#CBr | C | 1536.8 |